# Conformers of COC(=O)[C@H]1C[C@H]2CCCC[C@@H]2[C@@H](Br)[C@H]1C=O (computed, gas phase, atoms numbered as in the SMILES, hydrogens last, machine-learned potential, ±0.4 kJ/mol)

conformer: shape | relative energy (kJ/mol)
1: C1-O2-C3-O4 -4°; O2-C3-C5-C6 -164°; C13-C15-C16-O17 136°; C3 on C5 equatorial; C8 on C7 equatorial; C11 on C12 equatorial; Br14 on C13 equatorial; C16 on C15 axial; C6 on C7 equatorial; C13 on C12 equatorial | 0.00
2: C1-O2-C3-O4 3°; O2-C3-C5-C6 19°; C13-C15-C16-O17 131°; C3 on C5 equatorial; C8 on C7 equatorial; C11 on C12 equatorial; Br14 on C13 equatorial; C16 on C15 axial; C6 on C7 equatorial; C13 on C12 equatorial | 0.28
3: C1-O2-C3-O4 1°; O2-C3-C5-C6 -48°; C13-C15-C16-O17 42°; C3 on C5 equatorial; C8 on C7 equatorial; C11 on C12 equatorial; Br14 on C13 equatorial; C16 on C15 axial; C6 on C7 equatorial; C13 on C12 equatorial | 12.03
4: C1-O2-C3-O4 -4°; O2-C3-C5-C6 -162°; C13-C15-C16-O17 135° | 24.96